# Geometry and vibrations of CC(C)COCOCN, C6H15NO2, computed (gas phase, Å, at the energy minimum)

24
C6H15NO2
C 0.073 0.346 -2.143
C 1.321 0.408 -1.271
C 2.233 -0.786 -1.526
C 0.962 0.521 0.199
O 0.243 -0.640 0.593
C -0.056 -0.657 1.961
O -0.997 0.296 2.351
C -2.320 0.027 1.877
N -2.626 0.499 0.561
H -0.575 1.206 -1.971
H -0.494 -0.561 -1.934
H 0.342 0.334 -3.199
H 1.868 1.324 -1.515
H 1.725 -1.713 -1.265
H 3.143 -0.719 -0.930
H 2.518 -0.836 -2.576
H 0.353 1.411 0.379
H 1.870 0.602 0.808
H 0.840 -0.448 2.549
H -0.424 -1.666 2.162
H -2.486 -1.052 1.909
H -2.980 0.514 2.589
H -2.530 1.503 0.510
H -2.002 0.087 -0.118

Harmonic vibrations (cm^-1): 44, 65, 84, 113, 173, 202, 229, 264, 281, 362, 375, 389, 453, 472, 566, 656, 821, 825, 920, 924, 944, 951, 961, 989, 1006, 1082, 1120, 1146, 1156, 1184, 1198, 1220, 1277, 1298, 1342, 1368, 1376, 1402, 1405, 1408, 1419, 1428, 1449, 1494, 1503, 1504, 1507, 1516, 1523, 1527, 1677, 2993, 3024, 3028, 3032, 3038, 3042, 3049, 3083, 3106, 3110, 3115, 3123, 3130, 3526, 3615
Zero-point energy: 572 kJ/mol
Entropy at 298.15 K (vibrations below 60 cm^-1 counted as 60): 430.2 J/(mol K)
Rotational constants (GHz): 2.754, 0.922, 0.763